A molecule relaxed and distorted, calculated positions (Å). Atoms in the order of the SMILES, hydrogens last

CC(=O)CCOC(=O)/C=C\CO

2.482 eV higher:
C1: at (-0.317, 0.959, 4.134)
C2: at (-0.732, -0.055, 3.141)
O3: at (-1.789, -0.835, 3.372)
C4: at (0.043, -0.241, 1.916)
C5: at (-0.566, -1.253, 1.032)
O6: at (0.325, -1.486, -0.312)
C7: at (0.223, -0.645, -1.157)
O8: at (-0.561, 0.388, -1.093)
C9: at (1.046, -0.911, -2.312)
C10: at (1.009, -0.277, -3.431)
C11: at (0.096, 0.784, -3.897)
O12: at (0.289, 1.986, -3.190)
H13: at (0.680, 0.903, 4.416)
H14: at (-0.990, 0.951, 5.079)
H15: at (-0.404, 1.925, 3.729)
H16: at (0.153, 0.708, 1.428)
H17: at (0.988, -0.535, 2.143)
H18: at (-1.575, -1.057, 0.703)
H19: at (-0.650, -2.281, 1.442)
H20: at (1.806, -1.725, -2.087)
H21: at (1.768, -0.579, -4.297)
H22: at (-0.911, 0.496, -3.776)
H23: at (0.225, 0.983, -4.874)
H24: at (0.042, 1.848, -2.192)

Relaxed:
C1: at (-0.355, 0.970, 4.125)
C2: at (-0.788, -0.110, 3.170)
O3: at (-1.728, -0.837, 3.400)
C4: at (0.017, -0.245, 1.896)
C5: at (-0.564, -1.298, 0.979)
O6: at (0.285, -1.499, -0.166)
C7: at (0.173, -0.589, -1.142)
O8: at (-0.580, 0.361, -1.078)
C9: at (1.071, -0.915, -2.264)
C10: at (1.031, -0.304, -3.455)
C11: at (0.102, 0.815, -3.862)
O12: at (0.304, 2.004, -3.129)
H13: at (0.697, 0.848, 4.380)
H14: at (-0.963, 0.935, 5.023)
H15: at (-0.459, 1.944, 3.646)
H16: at (0.051, 0.724, 1.396)
H17: at (1.046, -0.498, 2.163)
H18: at (-1.560, -1.021, 0.648)
H19: at (-0.605, -2.264, 1.470)
H20: at (1.773, -1.715, -2.082)
H21: at (1.736, -0.650, -4.202)
H22: at (-0.933, 0.471, -3.771)
H23: at (0.281, 1.062, -4.904)
H24: at (-0.027, 1.812, -2.244)